## Effects of one substituent (computed, gas phase, 298.15 K, from a machine-learned potential, ±0.5 kcal/mol)

### Bond dissociation enthalpy

| substituent | molecule | product | bond dissociation enthalpy (kcal/mol) |
| --- | --- | --- | --- |
| dimethylamino | CC(CN(C)C)OC(=O)CC=O | C[C](CN(C)C)OC(=O)CC=O + [H] | 97.7 |
| silyl | CC(C[SiH3])OC(=O)CC=O | C[C](C[SiH3])OC(=O)CC=O + [H] | 97.9 |
| H | CC(C)OC(=O)CC=O | C[C](C)OC(=O)CC=O + [H] | 99.6 |
| phenoxy | CC(COc1ccccc1)OC(=O)CC=O | C[C](COc1ccccc1)OC(=O)CC=O + [H] | 99.7 |
| cyclobutyl | CC(CC1CCC1)OC(=O)CC=O | C[C](CC1CCC1)OC(=O)CC=O + [H] | 99.7 |
| chloromethyl | CC(CCCl)OC(=O)CC=O | C[C](CCCl)OC(=O)CC=O + [H] | 99.8 |
| ethynyl | C#CCC(C)OC(=O)CC=O | C#CC[C](C)OC(=O)CC=O + [H] | 100.4 |
| allyl | C=CCCC(C)OC(=O)CC=O | C=CCC[C](C)OC(=O)CC=O + [H] | 100.4 |

### Hydrogenation of the C#C bond to C=C with [H][H]

| substituent | molecule | product | reaction enthalpy (kcal/mol) |
| --- | --- | --- | --- |
| hydroxy | hydroxymethylacetylene (C#CCO) | C=CCO | -42.3 |
| 4-nitrophenyl | C#CCc1ccc([N+](=O)[O-])cc1 | C=CCc1ccc([N+](=O)[O-])cc1 | -41.8 |
| 4-(trifluoromethyl)phenyl | C#CCc1ccc(C(F)(F)F)cc1 | C=CCc1ccc(C(F)(F)F)cc1 | -41.7 |
| 4-chlorophenyl | C#CCc1ccc(Cl)cc1 | C=CCc1ccc(Cl)cc1 | -41.6 |
| 4-methylphenyl | C#CCc1ccc(C)cc1 | C=CCc1ccc(C)cc1 | -41.3 |
| dimethylamino | C#CCN(C)C | C=CCN(C)C | -40.9 |
| chloromethyl | C#CCCCl | C=CCCCl | -40.3 |
| carboxymethyl | C#CCCC(=O)O | C=CCCC(=O)O | -40.2 |

### Proton affinity

| substituent | molecule | product | proton affinity (kcal/mol) |
| --- | --- | --- | --- |
| cyano | N#Cc1cc(N)[nH]n1 | N#Cc1cc(N)[nH][nH+]1 | 208.3 |
| carbamoyl | NC(=O)c1cc(N)[nH]n1 | NC(=O)c1cc(N)[nH][nH+]1 | 219.0 |
| mercapto | Nc1cc(S)n[nH]1 | Nc1cc(S)[nH+][nH]1 | 222.6 |
| acetoxy | CC(=O)Oc1cc(N)[nH]n1 | CC(=O)Oc1cc(N)[nH][nH+]1 | 227.2 |
| methyl | Cc1cc(N)[nH]n1 | Cc1cc(N)[nH][nH+]1 | 227.3 |
| phenyl | Nc1cc(-c2ccccc2)n[nH]1 | Nc1cc(-c2ccccc2)[nH+][nH]1 | 228.3 |
| tert-butyl | CC(C)(C)c1cc(N)[nH]n1 | CC(C)(C)c1cc(N)[nH][nH+]1 | 230.0 |
| dimethylamino | CN(C)c1cc(N)[nH]n1 | CN(C)c1cc(N)[nH][nH+]1 | 236.6 |